# Computed vibrations (gas phase, harmonic)

## O=C(O[C@@H]1CC[C@@H]2CCCC[C@@H]2C1)c1ccccc1, C17H22O2

Vibrational wavenumbers, cm⁻¹: 19, 29, 47, 69, 96, 139, 151, 180, 211, 228, 287, 302, 325, 355, 392, 407, 411, 430, 445, 464, 472, 526, 542, 580, 625, 636, 686, 699, 722, 756, 814, 820, 833, 851, 868, 868, 884, 910, 917, 946, 959, 961, 1000, 1001, 1009, 1014, 1018, 1022, 1035, 1048, 1066, 1084, 1097, 1109, 1122, 1128, 1143, 1157, 1170, 1174, 1190, 1194, 1210, 1248, 1261, 1286, 1298, 1303, 1313, 1323, 1336, 1348, 1352, 1361, 1369, 1369, 1377, 1384, 1391, 1393, 1401, 1405, 1420, 1485, 1485, 1490, 1491, 1496, 1497, 1506, 1511, 1530, 1633, 1652, 1769, 3001, 3009, 3013, 3018, 3022, 3025, 3028, 3045, 3050, 3060, 3065, 3074, 3079, 3082, 3084, 3099, 3106, 3183, 3194, 3204, 3213, 3219
Zero-point energy: 9.808 eV
Entropy at 298.15 K (vibrations below 60 cm^-1 counted as 60): 535.4 J/(mol K)
Rotational constants (GHz): 0.798, 0.174, 0.172

## O=C(O[C@@H]1CC[C@@H]2CCCC[C@H]2C1)c1ccccc1, C17H22O2

Vibrational wavenumbers, cm⁻¹: 27, 30, 40, 65, 99, 120, 155, 164, 196, 210, 257, 299, 330, 332, 373, 392, 411, 425, 443, 453, 473, 493, 526, 552, 625, 628, 692, 700, 722, 755, 810, 821, 851, 863, 868, 875, 885, 893, 925, 936, 959, 978, 1001, 1007, 1014, 1017, 1025, 1041, 1050, 1058, 1069, 1092, 1097, 1108, 1134, 1144, 1153, 1164, 1167, 1174, 1186, 1194, 1230, 1253, 1274, 1287, 1307, 1309, 1314, 1326, 1332, 1336, 1348, 1350, 1360, 1370, 1378, 1384, 1389, 1394, 1400, 1406, 1422, 1485, 1485, 1488, 1493, 1494, 1497, 1506, 1513, 1530, 1633, 1652, 1768, 2979, 2993, 3006, 3009, 3018, 3022, 3034, 3036, 3041, 3060, 3062, 3074, 3075, 3079, 3080, 3093, 3110, 3184, 3195, 3204, 3214, 3221
Zero-point energy: 9.798 eV
Entropy at 298.15 K (vibrations below 60 cm^-1 counted as 60): 540.9 J/(mol K)
Rotational constants (GHz): 1.253, 0.143, 0.134

## O=C(O[C@@H]1CC[C@H]2CCCC[C@@H]2C1)c1ccccc1, C17H22O2

Vibrational wavenumbers, cm⁻¹: 27, 32, 47, 71, 110, 134, 159, 177, 220, 244, 254, 299, 335, 342, 380, 404, 411, 413, 446, 455, 462, 494, 510, 551, 620, 625, 689, 699, 722, 769, 819, 820, 850, 856, 866, 868, 883, 910, 931, 947, 959, 979, 1001, 1006, 1014, 1018, 1024, 1029, 1048, 1061, 1074, 1077, 1097, 1101, 1123, 1143, 1154, 1164, 1167, 1174, 1193, 1194, 1228, 1252, 1273, 1284, 1300, 1303, 1311, 1325, 1334, 1338, 1346, 1348, 1358, 1371, 1381, 1383, 1391, 1400, 1401, 1407, 1415, 1484, 1485, 1489, 1492, 1494, 1497, 1506, 1509, 1530, 1633, 1652, 1770, 2968, 2980, 3008, 3009, 3016, 3017, 3021, 3022, 3033, 3061, 3065, 3066, 3071, 3074, 3079, 3089, 3095, 3183, 3195, 3204, 3214, 3221
Zero-point energy: 9.797 eV
Entropy at 298.15 K (vibrations below 60 cm^-1 counted as 60): 535.8 J/(mol K)
Rotational constants (GHz): 1.153, 0.145, 0.138

## C[C@@H](F)C(=O)C(F)(F)c1nn[nH]n1, C5H5F3N4O

Vibrational wavenumbers, cm⁻¹: 37, 57, 75, 94, 157, 175, 223, 252, 273, 295, 365, 389, 422, 439, 566, 583, 612, 626, 737, 766, 798, 894, 973, 1024, 1048, 1072, 1127, 1135, 1148, 1171, 1179, 1203, 1266, 1272, 1345, 1358, 1374, 1412, 1489, 1495, 1509, 1562, 1816, 3062, 3067, 3154, 3155, 3652
Zero-point energy: 3.218 eV
Entropy at 298.15 K (vibrations below 60 cm^-1 counted as 60): 452.0 J/(mol K)
Rotational constants (GHz): 1.136, 0.739, 0.597

## c1nsnc1CCC[C@@H]1CCSN1, C8H13N3S2

Vibrational wavenumbers, cm⁻¹: 22, 33, 41, 94, 99, 138, 188, 211, 286, 357, 377, 440, 474, 519, 534, 550, 602, 693, 712, 721, 747, 784, 814, 838, 854, 879, 896, 898, 945, 961, 982, 994, 1012, 1037, 1079, 1104, 1131, 1140, 1177, 1206, 1215, 1240, 1274, 1291, 1307, 1328, 1352, 1360, 1378, 1383, 1407, 1416, 1424, 1482, 1487, 1492, 1498, 1508, 1535, 3018, 3036, 3040, 3059, 3062, 3072, 3076, 3094, 3101, 3118, 3132, 3215, 3454
Zero-point energy: 5.791 eV
Entropy at 298.15 K (vibrations below 60 cm^-1 counted as 60): 472.7 J/(mol K)
Rotational constants (GHz): 1.350, 0.299, 0.271